Tautomers, calculated (gas phase, 298.15 K, ±2 kJ/mol)

| tautomer A | tautomer B | ΔH (A to B) (kJ/mol) | ΔG (A to B) (kJ/mol) |
| --- | --- | --- | --- |
| C#CCC=CC(=O)CCCO | C#CCC=CC(O)=CCCO | 39 | 42 |
| C#CCC=CC(=O)CCCO | C#CC=CCC(O)=CCCO | 29 | 32 |
| C#CCC=CC(=O)CCCO | C#CC=CCC(=O)CCCO | -4 | -3 |
| C#CCC=CC(=O)CCCO | C#CC=CC=C(O)CCCO | 16 | 20 |